# Isomers, calculated (isolated molecules, 298.15 K)

## C17H24N4OS2 (±4 kJ/mol)

| isomer | enthalpy above the lowest of these (kJ/mol) |
| --- | --- |
| O=C(N[C@H]1NCC[C@H]2[C@@H](S)CCS[C@@H]2N1)N[C@@H]1Cc2ccccc21 | 0.0 |
| C(#C[C@H]1S[C@@H]2CCOC[C@H]2CC[C@H]2CCCCN[C@@H]21)c1nnsn1 | 276.7 |

## C5H10N2O3 (±1.9 kJ/mol)

| isomer | enthalpy above the lowest of these (kJ/mol) |
| --- | --- |
| N/C=N\OC(=O)CCCO | 0.0 |
| CC(=O)CC[C@H](N)[N+](=O)[O-] | 112.2 |
| CO[C@H]1N[C@H](/C=N\O)CO1 | 120.5 |

## C19H21NO2 (±4 kJ/mol)

| isomer | enthalpy above the lowest of these (kJ/mol) |
| --- | --- |
| O=C(Oc1ccccc1)[C@H]1CCC[C@H](Nc2ccccc2)C1 | 0.0 |
| O=C(Nc1ccccc1Cc1ccoc1)[C@H]1CC[C@H]2C[C@H]2C1 | 123.4 |

## C9H11NO2S2 (±3 kJ/mol)

| isomer | enthalpy above the lowest of these (kJ/mol) |
| --- | --- |
| C=Cc1cccc(S(=O)(=O)NCS)c1 | 0.0 |
| Cc1ccc(CSSC[N+](=O)[O-])cc1 | 146.8 |

## C8H13NO2 (±0.9 kJ/mol)

| isomer | enthalpy above the lowest of these (kJ/mol) |
| --- | --- |
| C=C[C@H](CN)O/C=C/C(C)=O | 0.0 |
| C=C[C@H](CN)O/C=C\C(C)=O | 7.6 |

## C2H7NSSi (±1 kJ/mol)

| isomer | enthalpy above the lowest of these (kJ/mol) |
| --- | --- |
| NC(=S)C[SiH3] | 0.0 |
| NCC([SiH3])=S | 93.9 |

## C6H11NO3 (±0.8 kJ/mol)

| isomer | enthalpy above the lowest of these (kJ/mol) |
| --- | --- |
| CN(C)[C@H]1O[C@H]1CC(=O)O | 0.0 |
| CN(C)[C@H]1O[C@@H]1CC(=O)O | 1.7 |

## C19H25N3O2 (±4 kJ/mol)

| isomer | enthalpy above the lowest of these (kJ/mol) |
| --- | --- |
| Cc1cc2cnccc2cc1CO[C@H]1CNCC[C@@H]2NCOC[C@@H]21 | 0.0 |
| C#C[C@]1(C(=O)Nc2cccnc2)CCC[C@]2(OC)CCNC[C@H]2C1 | 94.9 |
| CN(OCOc1cccnc1)c1ccc(/C=C\NC(C)(C)C)cc1 | 160.4 |